## Bond dissociation enthalpies of C=CC=C(C(=O)Br)c1ccncc1, computed (gas phase, 298.15 K, some bonds left out, ±0.6 kcal/mol)

bond	radicals formed	bond dissociation enthalpy (kcal/mol)
C-Br	C=CC=C([C]=O)c1ccncc1 + bromine atom ([Br])	67.4
C-H	C=[C]C=C(C(=O)Br)c1ccncc1 + hydrogen atom ([H])	96.5
C-H	C=C[C]=C(C(=O)Br)c1ccncc1 + hydrogen atom ([H])	102.2
C-H	C=CC=C(C(=O)Br)c1c[c]ncc1 + hydrogen atom ([H])	107.7
C-H	[CH]=CC=C(C(=O)Br)c1ccncc1 + hydrogen atom ([H])	112.2
C-C	C=CC=[C]C(=O)Br + [c]1ccncc1	113.4
C-H	C=CC=C(C(=O)Br)c1[c]cncc1 + hydrogen atom ([H])	114.0
C-C	vinyl radical ([CH]=C) + [CH]=C(C(=O)Br)c1ccncc1	118.1